Electron affinities of radicals, calculated (isolated molecules, 298.15 K, ±0.5 kcal/mol)

| radical | anion | electron affinity (kcal/mol) |
| --- | --- | --- |
| CCC1CC([NH])CS1 | CCC1CC([NH-])CS1 | 28.3 |